**Length of the C-C bond by substituent (calculated, isolated molecules)**

substituent: molecule | length of the C-C bond (Å)
H: CC(=N)c1ccc(C#N)cc1 | 1.504
chloromethyl: N#Cc1ccc(C(=N)CCCl)cc1 | 1.507
4-methylphenyl: Cc1ccc(CC(=N)c2ccc(C#N)cc2)cc1 | 1.521
dimethylphosphino: CP(C)CC(=N)c1ccc(C#N)cc1 | 1.504
cyclopropyl: N#Cc1ccc(C(=N)CC2CC2)cc1 | 1.515
cyclobutyl: N#Cc1ccc(C(=N)CC2CCC2)cc1 | 1.507
ethynyl: C#CCC(=N)c1ccc(C#N)cc1 | 1.522